Electron affinities of radicals (computed, isolated molecules, 298.15 K, ±2 kJ/mol)

radical                    anion                       electron affinity (kJ/mol)
CC(C)(C)CNC(=O)[C](N)N     CC(C)(C)CNC(=O)[C-](N)N     75
CC(C)(C)CNC(=O)C([NH])N    CC(C)(C)CNC(=O)C([NH-])N    164
COCNC(=O)[CH]c1ccc(C)cc1   COCNC(=O)[CH-]c1ccc(C)cc1   179
CC(C)(C)C1C[C](Cl)C(=O)O1  CC(C)(C)C1C[C-](Cl)C(=O)O1  192
O=CCOC(=O)[C](O)Br         O=CCOC(=O)[C-](O)Br         199
O=C[CH]OC(=O)C(O)Br        O=C[CH-]OC(=O)C(O)Br        253
COC[N]C(=O)Cc1ccc(C)cc1    COC[N-]C(=O)Cc1ccc(C)cc1    287
CC(C)(C)C[N]C(=O)C(N)N     CC(C)(C)C[N-]C(=O)C(N)N     296
Cc1cccc(C(=O)[N]CF)c1      Cc1cccc(C(=O)[N-]CF)c1      314